Relaxed molecules, calculated positions (Å). Atoms in no particular order

atom x y z
O1 -4.739 -0.764 0.767
H2 3.947 -0.915 -1.720
H3 -1.704 -1.371 0.234
C4 0.662 -0.413 0.532
H5 -3.913 -2.546 0.319
H6 3.262 0.059 -3.020
C7 -1.237 1.098 1.206
C8 3.505 0.051 -1.958
C9 -3.799 -1.510 0.676
Br10 -1.919 -2.422 2.466
C11 1.599 1.521 -1.219
H12 -0.040 2.716 -0.537
C13 -2.246 0.272 1.517
H14 1.961 2.284 -1.896
H15 4.259 0.820 -1.789
C16 -2.383 -1.123 1.047
C17 2.281 0.306 -1.125
H18 -3.073 0.646 2.104
H19 -1.325 2.125 1.542
C20 1.800 -0.649 -0.234
H21 0.338 -1.158 1.245
C22 -0.031 0.794 0.422
H23 2.326 -1.588 -0.126
C24 0.470 1.766 -0.453

Bonds of each atom but hydrogen, with their lengths:
O1: C9 1.203
C4: C20 1.392, H21 1.081, C22 1.396
C7: C13 1.341, H19 1.084, C22 1.470
C8: H2 1.089, H6 1.089, H15 1.090, C17 1.502
C9: O1 1.203, H5 1.102, C16 1.514
Br10: C16 1.979
C11: H14 1.082, C17 1.396, C24 1.386
C13: C7 1.341, C16 1.478, H18 1.081
C16: H3 1.088, C9 1.514, Br10 1.979, C13 1.478
C17: C8 1.502, C11 1.396, C20 1.392
C20: C4 1.392, C17 1.392, H23 1.082
C22: C4 1.396, C7 1.470, C24 1.401
C24: C11 1.386, H12 1.082, C22 1.401

Double bonds: O1=C9, C7=C13
Aromatic bonds: C4:C20, C4:C22, C11:C17, C11:C24, C17:C20, C22:C24

SMILES: Cc1ccc(/C=C\[C@@H](Br)C=O)cc1

Atoms in the order of the SMILES: C8, C17, C11, C24, C22, C7, C13, C16, Br10, C9, O1, C4, C20

---

atom x y z
H1 -1.776 0.053 -0.092
H2 0.916 -2.431 0.667
H3 1.287 -0.805 -2.245
H4 1.820 2.332 1.635
C5 2.225 0.726 3.726
C6 1.536 -1.012 2.146
C7 0.941 -0.440 -0.128
C8 -3.483 1.963 -0.696
C9 1.625 1.293 1.416
H10 -0.905 -0.160 -3.068
C11 1.112 -1.389 0.878
H12 1.065 1.646 -0.618
H13 1.668 -1.748 2.925
C14 1.791 0.333 2.416
C15 0.506 -0.839 -1.496
C16 1.204 0.903 0.155
C17 -0.863 -0.428 -2.021
N18 -4.201 2.536 0.010
C19 -2.603 1.269 -1.581
H20 -1.026 -2.277 -0.817
N21 2.577 1.041 4.783
H22 -0.455 -2.561 -2.525
C23 -1.779 0.307 -1.145
H24 -2.635 1.558 -2.623
C25 -0.551 -1.873 -1.699

Bonds of each atom but hydrogen, with their lengths:
C5: C14 1.435, N21 1.158
C6: C11 1.389, H13 1.080, C14 1.395
C7: C11 1.394, C15 1.490, C16 1.397
C8: N18 1.159, C19 1.428
C9: H4 1.080, C14 1.396, C16 1.385
C11: H2 1.081, C6 1.389, C7 1.394
C14: C5 1.435, C6 1.395, C9 1.396
C15: H3 1.083, C7 1.490, C17 1.523, C25 1.493
C16: C7 1.397, C9 1.385, H12 1.081
C17: H10 1.082, C15 1.523, C23 1.465, C25 1.513
N18: C8 1.159
C19: C8 1.428, C23 1.340, H24 1.082
N21: C5 1.158
C23: H1 1.083, C17 1.465, C19 1.340
C25: C15 1.493, C17 1.513, H20 1.080, H22 1.079

Double bond: C19=C23
Triple bonds: C5#N21, C8#N18
Aromatic bonds: C6:C11, C6:C14, C7:C11, C7:C16, C9:C14, C9:C16

SMILES: N#C/C=C/[C@@H]1C[C@@H]1c1ccc(C#N)cc1

Atoms in the order of the SMILES: N18, C8, C19, C23, C17, C25, C15, C7, C16, C9, C14, C5, N21, C6, C11

---

atom x y z
H1 1.911 -2.109 1.113
H2 -1.250 -0.495 -1.916
H3 -1.455 -1.415 0.699
C4 3.069 -0.692 -0.234
C5 -1.849 0.275 -1.427
H6 2.135 -0.460 1.732
H7 -0.293 1.727 -1.094
C8 -0.211 0.330 0.535
C9 -1.091 -0.614 1.347
H10 -0.469 -1.093 2.112
H11 -1.959 0.810 2.530
H12 0.555 -1.214 -0.764
C13 2.012 -1.063 0.830
H14 4.035 -0.331 0.111
H15 -1.655 1.844 0.007
H16 0.234 1.055 1.231
C17 -0.995 1.142 -0.498
N18 -2.971 1.733 -3.290
H19 -2.634 -0.220 -0.857
H20 2.206 1.317 -0.325
H21 -2.827 -0.554 2.432
C22 0.936 -0.440 -0.090
H23 3.224 -1.510 -0.935
H24 2.014 0.472 -1.874
C25 -2.483 1.079 -2.471
C26 2.068 0.342 -0.795
N27 -2.256 0.082 1.892

Bonds of each atom but hydrogen, with their lengths:
C4: C13 1.545, H14 1.087, H23 1.088, C26 1.545
C5: H2 1.091, C17 1.531, H19 1.089, C25 1.462
C8: C9 1.525, H16 1.099, C17 1.530, C22 1.516
C9: H3 1.093, C8 1.525, H10 1.096, N27 1.462
C13: H1 1.088, C4 1.545, H6 1.092, C22 1.547
C17: C5 1.531, H7 1.091, C8 1.530, H15 1.088
N18: C25 1.156
C22: C8 1.516, H12 1.095, C13 1.547, C26 1.546
C25: C5 1.462, N18 1.156
C26: C4 1.545, H20 1.091, C22 1.546, H24 1.088
N27: C9 1.462, H11 1.013, H21 1.011

Triple bond: N18#C25

SMILES: N#CCC[C@@H](CN)C1CCC1

Atoms in the order of the SMILES: N18, C25, C5, C17, C8, C9, N27, C22, C26, C4, C13

---

atom x y z
H1 -3.047 -0.620 -2.151
C2 -1.109 -1.280 -1.344
C3 0.897 1.826 1.510
H4 1.063 0.230 2.833
H5 2.474 0.130 0.117
N6 0.314 2.719 1.065
H7 0.118 -1.619 1.064
C8 0.664 -0.960 0.394
C9 -2.132 1.025 -1.246
H10 0.703 -0.028 -1.473
C11 1.923 -0.351 0.925
H12 -1.495 -2.026 -0.644
H13 -0.905 -1.818 -2.274
H14 2.575 1.046 2.461
H15 2.568 -1.121 1.350
C16 -2.177 -0.255 -1.616
C17 0.166 -0.707 -0.816
H18 -2.950 1.691 -1.478
H19 -1.295 1.439 -0.701
C20 1.644 0.680 2.029

Bonds of each atom but hydrogen, with their lengths:
C2: H12 1.093, H13 1.094, C16 1.505, C17 1.494
C3: N6 1.156, C20 1.463
N6: C3 1.156
C8: H7 1.087, C11 1.496, C17 1.333
C9: C16 1.333, H18 1.080, H19 1.081
C11: H5 1.090, C8 1.496, H15 1.091, C20 1.536
C16: H1 1.085, C2 1.505, C9 1.333
C17: C2 1.494, C8 1.333, H10 1.087
C20: C3 1.463, H4 1.089, C11 1.536, H14 1.090

Double bonds: C8=C17, C9=C16
Triple bond: C3#N6

SMILES: C=CC/C=C/CCC#N

Atoms in the order of the SMILES: C9, C16, C2, C17, C8, C11, C20, C3, N6

---

atom x y z
C1 1.052 -0.334 1.304
H2 0.926 -1.668 -0.983
H3 -0.605 -2.344 -0.394
H4 0.925 0.129 2.279
F5 -1.215 1.588 -2.773
C6 -0.112 -0.233 0.288
H7 0.282 -2.277 1.953
C8 -0.768 2.189 -0.454
H9 -1.292 2.314 0.483
C10 0.221 -1.678 -0.152
H11 -2.253 0.718 -1.257
C12 -1.328 1.240 -1.454
H13 0.815 0.927 -1.326
C14 0.950 -1.871 1.195
C15 -0.087 0.859 -0.730
H16 -0.296 3.075 -0.850
H17 -1.064 -0.222 0.825
H18 1.976 0.030 0.853
H19 1.875 -2.443 1.195

Bonds of each atom but hydrogen, with their lengths:
C1: H4 1.087, C6 1.548, C14 1.544, H18 1.091
F5: C12 1.369
C6: C1 1.548, C10 1.547, C15 1.493, H17 1.093
C8: H9 1.081, C12 1.488, C15 1.519, H16 1.079
C10: H2 1.090, H3 1.088, C6 1.547, C14 1.544
C12: F5 1.369, C8 1.488, H11 1.080, C15 1.486
C14: C1 1.544, H7 1.089, C10 1.544, H19 1.088
C15: C6 1.493, C8 1.519, C12 1.486, H13 1.083

SMILES: F[C@@H]1C[C@H]1C1CCC1

Atoms in the order of the SMILES: F5, C12, C8, C15, C6, C10, C14, C1

---

atom x y z
C1 -0.132 -0.563 -1.004
H2 -0.554 -1.542 -0.784
H3 1.862 -1.240 -0.613
H4 -2.848 -0.284 -1.501
H5 0.005 -0.486 -2.085
C6 1.218 -0.410 -0.321
H7 1.239 1.477 -0.607
O8 1.896 0.772 -0.699
H9 -3.154 1.056 -0.359
H10 -2.714 -0.570 0.227
N11 1.937 0.181 1.915
O12 0.158 -1.210 1.683
O13 -0.693 1.625 -0.266
H14 2.550 0.817 1.440
C15 -2.555 0.173 -0.556
C16 -1.099 0.520 -0.579
H17 1.852 0.196 2.913
C18 1.034 -0.515 1.196

Bonds of each atom but hydrogen, with their lengths:
C1: H2 1.089, H5 1.092, C6 1.521, C16 1.513
C6: C1 1.521, H3 1.090, O8 1.414, C18 1.532
O8: C6 1.414, H7 0.968
N11: H14 1.003, H17 1.002, C18 1.348
O12: C18 1.220
O13: C16 1.218
C15: H4 1.090, H9 1.085, H10 1.091, C16 1.497
C16: C1 1.513, O13 1.218, C15 1.497
C18: C6 1.532, N11 1.348, O12 1.220

Double bonds: O12=C18, O13=C16

SMILES: CC(=O)C[C@@H](O)C(N)=O

Atoms in the order of the SMILES: C15, C16, O13, C1, C6, O8, C18, N11, O12

---

atom x y z
H1 1.114 0.813 -2.132
H2 -1.814 -0.353 1.463
C3 -0.374 -0.302 -0.191
C4 -0.695 -2.235 1.491
H5 0.097 3.212 -0.508
H6 -1.402 -2.732 2.142
H7 -0.100 -2.878 0.853
H8 0.869 -1.602 -1.562
C9 -0.930 -0.853 1.083
C10 1.384 0.556 -1.109
C11 0.325 1.076 -0.114
H12 0.751 1.231 0.877
O13 0.031 -1.161 2.099
C14 0.943 -0.882 -0.752
H15 -1.152 -0.283 -0.955
H16 2.420 0.826 -0.924
C17 -0.475 2.284 -0.489
F18 -1.039 2.127 -1.720
H19 1.550 -1.290 0.055
F20 -1.505 2.445 0.390

Bonds of each atom but hydrogen, with their lengths:
C3: C9 1.495, C11 1.547, C14 1.545, H15 1.091
C4: H6 1.082, H7 1.084, C9 1.460, O13 1.432
C9: H2 1.084, C3 1.495, C4 1.460, O13 1.432
C10: H1 1.089, C11 1.543, C14 1.546, H16 1.086
C11: C3 1.547, C10 1.543, H12 1.090, C17 1.497
O13: C4 1.432, C9 1.432
C14: C3 1.545, H8 1.086, C10 1.546, H19 1.089
C17: H5 1.090, C11 1.497, F18 1.363, F20 1.364
F18: C17 1.363
F20: C17 1.364

SMILES: FC(F)[C@@H]1CC[C@H]1[C@H]1CO1

Atoms in the order of the SMILES: F20, C17, F18, C11, C10, C14, C3, C9, C4, O13

---

atom x y z
H1 -0.076 0.877 -3.869
S2 -0.322 0.612 2.752
O3 1.320 0.346 -1.743
H4 1.550 -0.760 3.394
H5 1.699 -0.337 -1.181
H6 -0.636 -1.746 2.358
C7 1.426 0.206 2.908
H8 -1.847 -0.188 -0.738
H9 -1.967 -0.728 1.742
H10 -1.674 0.726 -3.123
H11 -0.769 1.088 -0.204
C12 -0.230 -0.848 0.462
H13 -0.111 -1.030 -2.297
C14 -0.886 -0.834 1.821
H15 -0.545 1.974 -2.568
C16 -0.044 -0.006 -1.917
O17 0.747 -1.546 0.265
H18 1.920 0.197 1.939
H19 1.865 0.982 3.529
C20 -0.625 0.950 -2.934
C21 -0.793 0.068 -0.595

Bonds of each atom but hydrogen, with their lengths:
S2: C7 1.801, C14 1.810
O3: H5 0.962, C16 1.419
C7: S2 1.801, H4 1.088, H18 1.088, H19 1.087
C12: C14 1.509, O17 1.217, C21 1.508
C14: S2 1.810, H6 1.087, H9 1.089, C12 1.509
C16: O3 1.419, H13 1.094, C20 1.512, C21 1.521
O17: C12 1.217
C20: H1 1.087, H10 1.089, H15 1.090, C16 1.512
C21: H8 1.094, H11 1.093, C12 1.508, C16 1.521

Double bond: C12=O17

SMILES: CSCC(=O)C[C@@H](C)O

Atoms in the order of the SMILES: C7, S2, C14, C12, O17, C21, C16, C20, O3